## Conformers, calculated (gas phase, atoms numbered as in the SMILES, hydrogens last, ±0.4 kJ/mol)

### COCCCOC

| conformer | shape | relative energy (kJ/mol) |
| --- | --- | --- |
| 1 | C1-O2-C3-C4 -177°; O2-C3-C4-C5 65°; C3-C4-C5-O6 64°; C4-C5-O6-C7 -176° | 0.0 |
| 2 | C1-O2-C3-C4 179°; O2-C3-C4-C5 60°; C3-C4-C5-O6 174°; C4-C5-O6-C7 178° | 3.2 |
| 3 | C1-O2-C3-C4 81°; O2-C3-C4-C5 64°; C3-C4-C5-O6 67°; C4-C5-O6-C7 -176° | 6.4 |
| 4 | C1-O2-C3-C4 180°; O2-C3-C4-C5 -64°; C3-C4-C5-O6 -173°; C4-C5-O6-C7 -79° | 8.3 |
| 5 | C1-O2-C3-C4 -75°; O2-C3-C4-C5 -180°; C3-C4-C5-O6 61°; C4-C5-O6-C7 179° | 9.0 |

### CO[C@@H]1CN(C(C)C)[C@@H](C)S[C@@H]1[C@H](O)c1nc(NN)[nH]c1Cl

| conformer | shape | relative energy (kJ/mol) |
| --- | --- | --- |
| 1 | C1-O2-C3-C4 -76°; C4-N5-C6-C7 77°; S11-C12-C13-O14 -52°; C12-C13-O14-H42 -51°; C12-C13-C15-N16 -62°; hydrogen bond O14-H···O2 1.94 Å | 0.0 |
| 2 | C1-O2-C3-C4 -63°; C4-N5-C6-C7 77°; S11-C12-C13-O14 -170°; C12-C13-O14-H42 69°; C12-C13-C15-N16 45°; hydrogen bond O14-H···O2 2.11 Å | 1.2 |
| 3 | C1-O2-C3-C4 -63°; C4-N5-C6-C7 -50°; S11-C12-C13-O14 -171°; C12-C13-O14-H42 69°; C12-C13-C15-N16 43°; hydrogen bond O14-H···O2 2.11 Å | 1.7 |
| 4 | C1-O2-C3-C4 -65°; C4-N5-C6-C7 170°; S11-C12-C13-O14 180°; C12-C13-O14-H42 -86°; C12-C13-C15-N16 73°; O2 on C3 axial; C6 on N5 equatorial; C10 on C9 axial; C13 on C12 equatorial | 6.7 |
| 5 | C1-O2-C3-C4 -64°; C4-N5-C6-C7 -64°; S11-C12-C13-O14 -175°; C12-C13-O14-H42 68°; C12-C13-C15-N16 48°; hydrogen bond O14-H···O2 2.04 Å | 11.5 |

### CO[C@@H]1CN(C(C)C)[C@@H](C)S[C@H]1[C@@H](O)c1nc(NN)[nH]c1Cl

| conformer | shape | relative energy (kJ/mol) |
| --- | --- | --- |
| 1 | C1-O2-C3-C4 -71°; C4-N5-C6-C7 -59°; S11-C12-C13-O14 73°; C12-C13-O14-H42 -2°; C12-C13-C15-N16 75°; hydrogen bond O14-H···N5 1.81 Å | 0.0 |
| 2 | C1-O2-C3-C4 -156°; C4-N5-C6-C7 52°; S11-C12-C13-O14 80°; C12-C13-O14-H42 115°; C12-C13-C15-N16 -109°; O2 on C3 axial; C6 on N5 axial; C10 on C9 axial; C13 on C12 axial; hydrogen bond O14-H···N16 2.03 Å | 7.6 |
| 3 | C1-O2-C3-C4 -70°; C4-N5-C6-C7 -60°; S11-C12-C13-O14 73°; C12-C13-O14-H42 -2°; C12-C13-C15-N16 73°; hydrogen bond O14-H···N5 1.80 Å | 9.7 |
| 4 | C1-O2-C3-C4 -73°; C4-N5-C6-C7 -62°; S11-C12-C13-O14 -55°; C12-C13-O14-H42 57°; C12-C13-C15-N16 78° | 14.5 |
| 5 | C1-O2-C3-C4 -92°; C4-N5-C6-C7 64°; S11-C12-C13-O14 -175°; C12-C13-O14-H42 85°; C12-C13-C15-N16 -71° | 16.2 |

### O=Cc1cnccc1[N+](=O)[O-]

| conformer | shape | relative energy (kJ/mol) |
| --- | --- | --- |
| 1 | O1-C2-C3-C4 23°; C7-C8-N9-O10 28° | 0.0 |
| 2 | O1-C2-C3-C4 -168°; C7-C8-N9-O10 72° | 8.5 |

### [SiH3]/N=C/C=C\Oc1ccccc1

| conformer | shape | relative energy (kJ/mol) |
| --- | --- | --- |
| 1 | N2-C3-C4-C5 178°; C4-C5-O6-C7 159°; C5-O6-C7-C8 149° | 0.0 |
| 2 | N2-C3-C4-C5 -180°; C4-C5-O6-C7 -157°; C5-O6-C7-C8 34° | 0.0 |

### [SiH3]/N=C\C=C/Oc1ccccc1

| conformer | shape | relative energy (kJ/mol) |
| --- | --- | --- |
| 1 | N2-C3-C4-C5 -179°; C4-C5-O6-C7 -159°; C5-O6-C7-C8 -147° | 0.0 |
| 2 | N2-C3-C4-C5 178°; C4-C5-O6-C7 163°; C5-O6-C7-C8 -36° | 0.0 |